## Deprotonation enthalpies of COc1nc(C(N)=O)cc([N+](=O)[O-])n1, computed (gas phase, 298.15 K, from a machine-learned potential, ±2 kJ/mol)

ion formed: atom | deprotonation enthalpy (kJ/mol)
- COc1nc(C([NH-])=O)cc([N+](=O)[O-])n1: N | 1446.1